## Electron affinities of radicals, calculated (gas phase, 298.15 K, from a machine-learned potential, ±2 kJ/mol)

radical: anion | electron affinity (kJ/mol)
[CH2]C(=O)OC(CCCl)Cc1ccccc1: [CH2-]C(=O)OC(CCCl)Cc1ccccc1 | 199
NCOB([O])c1ccccc1Br: NCOB([O-])c1ccccc1Br | 335